## Effects of one substituent, computed (isolated molecules, 298.15 K, ±0.02 eV)

### Bond dissociation enthalpy

{"substituent": "hydroxy", "molecule": "C#Cc1ccc(O)cn1", "product": "C#Cc1[c]cc(O)cn1 + [H]", "bond_dissociation_enthalpy_ev": 4.928}
{"substituent": "formyl", "molecule": "C#Cc1ccc(C=O)cn1", "product": "C#Cc1[c]cc(C=O)cn1 + [H]", "bond_dissociation_enthalpy_ev": 4.951}
{"substituent": "methyl", "molecule": "C#Cc1ccc(C)cn1", "product": "C#Cc1[c]cc(C)cn1 + [H]", "bond_dissociation_enthalpy_ev": 4.926}
{"substituent": "carbamoyl", "molecule": "C#Cc1ccc(C(N)=O)cn1", "product": "C#Cc1[c]cc(C(N)=O)cn1 + [H]", "bond_dissociation_enthalpy_ev": 4.950}
{"substituent": "hydroxymethyl", "molecule": "C#Cc1ccc(CO)cn1", "product": "C#Cc1[c]cc(CO)cn1 + [H]", "bond_dissociation_enthalpy_ev": 4.933}

### Imine formation with methylamine with CN

{"substituent": "methylsulfonyl", "molecule": "CS(=O)(=O)c1cccc(C(=O)CC2CC2)c1", "product": "CN=C(CC1CC1)c1cccc(S(C)(=O)=O)c1 + O", "reaction_enthalpy_ev": -0.011}
{"substituent": "cyclopropyl", "molecule": "O=C(CC1CC1)c1cccc(C2CC2)c1", "product": "CN=C(CC1CC1)c1cccc(C2CC2)c1 + O", "reaction_enthalpy_ev": 0.030}
{"substituent": "hydroxy", "molecule": "O=C(CC1CC1)c1cccc(O)c1", "product": "CN=C(CC1CC1)c1cccc(O)c1 + O", "reaction_enthalpy_ev": 0.041}
{"substituent": "trifluoromethyl", "molecule": "O=C(CC1CC1)c1cccc(C(F)(F)F)c1", "product": "CN=C(CC1CC1)c1cccc(C(F)(F)F)c1 + O", "reaction_enthalpy_ev": -0.005}
{"substituent": "carboxy", "molecule": "O=C(O)c1cccc(C(=O)CC2CC2)c1", "product": "CN=C(CC1CC1)c1cccc(C(=O)O)c1 + O", "reaction_enthalpy_ev": 0.018}

### Proton affinity

{"substituent": "methoxycarbonyl", "molecule": "COC(=O)CNC(=O)NCC1CC1", "product": "COC(=O)CNC(=[OH+])NCC1CC1", "proton_affinity_ev": 9.766}
{"substituent": "methylsulfonyl", "molecule": "CS(=O)(=O)CNC(=O)NCC1CC1", "product": "CS(=O)(=O)CNC(=[OH+])NCC1CC1", "proton_affinity_ev": 9.479}
{"substituent": "vinyl", "molecule": "C=CCNC(=O)NCC1CC1", "product": "C=CCNC(=[OH+])NCC1CC1", "proton_affinity_ev": 9.674}
{"substituent": "hydroxy", "molecule": "O=C(NCO)NCC1CC1", "product": "OCNC(=[OH+])NCC1CC1", "proton_affinity_ev": 9.492}
{"substituent": "formyl", "molecule": "O=CCNC(=O)NCC1CC1", "product": "O=CCNC(=[OH+])NCC1CC1", "proton_affinity_ev": 9.544}